Computed bond dissociation enthalpies (gas phase, 298.15 K, ±2 kJ/mol):

CN(C)c1cc(C(N)=O)no1

bond: radicals formed | bond dissociation enthalpy (kJ/mol)
C-N: [CH3] + C[N]c1cc(C(N)=O)no1 | 291.7
C-H: [CH2]N(C)c1cc(C(N)=O)no1 + [H] | 389.6
C-N: CN(C)c1cc([C]=O)no1 + [NH2] | 432.7
C-C: CN(C)c1c[c]no1 + N[C]=O | 442.2
C-N: C[N]C + NC(=O)c1c[c]on1 | 447.7
N-H: CN(C)c1cc(C([NH])=O)no1 + [H] | 484.3
C-H: CN(C)c1[c]c(C(N)=O)no1 + [H] | 514.9

CN(C)c1cc(CN)no1

C-N: [CH3] + C[N]c1cc(CN)no1 | 286.5
C-N: [CH2]c1cc(N(C)C)on1 + [NH2] | 319.7
C-H: CN(C)c1cc([CH]N)no1 + [H] | 349.6
C-H: [CH2]N(C)c1cc(CN)no1 + [H] | 388.2
C-C: CN(C)c1c[c]no1 + [CH2]N | 419.3
N-H: CN(C)c1cc(C[NH])no1 + [H] | 422.0
C-N: C[N]C + NCc1c[c]on1 | 440.0
C-H: CN(C)c1[c]c(CN)no1 + [H] | 505.8